**Bonds broken and formed (calculated, isolated molecules, 298.15 K, bond dissociation enthalpies in kcal/mol, ±0.5 kcal/mol)**

Cc1csc(F)n1 + ammonia (N) -> Nc1csc(F)n1 + methane (C): ΔH 2.6 kcal/mol
  broken: C-C in Cc1csc(F)n1 107.9, N-H in ammonia (N) 107.2
  formed: C-N in Nc1csc(F)n1 107.8, C-H in methane (C) 104.7